Computed enthalpies of isomers (isolated molecules, 298.15 K)

**C12H20N4 (±3 kJ/mol)**

isomer: enthalpy above the lowest of these (kJ/mol)
c1n[nH]c(C[C@]23CCCC[C@@H]2CCNC3)n1: 0
C[C@H](c1ncn[nH]1)[C@H]1C[C@H]2CCC[C@@H]2CN1: 12
Nc1nnccc1CNC1CCCCCC1: 106
CN(c1cn[nH]c1)[C@H]1CC[C@H]2CNCC[C@@H]21: 137
NN[C@H]1CCC[C@@H](NCc2cccnc2)C1: 138

**C8H10O2 (±0.8 kJ/mol)**

C=CCCC(=O)/C=C/C=O: 0
C=CCCC(=O)/C=C\C=O: 13

**C16H25N3 (±1.2 kJ/mol)**

N[C@H](CC[C@@H]1CCNC1)[C@H]1CCc2ccncc2C1: 0
N[C@H](CC[C@@H]1CCNC1)[C@@H]1CCc2ccncc2C1: 2
N[C@H](CC[C@H]1CCNC1)[C@@H]1CCc2ccncc2C1: 2
N[C@H](CC[C@H]1CCNC1)[C@H]1CCc2ccncc2C1: 2

**C16H16N2 (±1.2 kJ/mol)**

Nc1ccc(/N=C/C=C/Cc2ccccc2)cc1: 0
Nc1ccc(/N=C/C=C\Cc2ccccc2)cc1: 7
Nc1ccc(/N=C\C=C\Cc2ccccc2)cc1: 10
Nc1ccc(/N=C\C=C/Cc2ccccc2)cc1: 20

**C13H23NS (±1 kJ/mol)**

C1CSCC[C@H]2[C@H](C1)C[C@@H]1CCCN[C@@H]12: 0
C1CSCC[C@H]2[C@H](C1)C[C@@H]1CCCN[C@H]12: 4
C1CSCC[C@H]2[C@H](C1)C[C@H]1CCCN[C@@H]12: 7
C1CSCC[C@H]2[C@@H](C1)C[C@H]1CCCN[C@H]12: 11

**C15H19F3N4O (±4 kJ/mol)**

NC(=O)c1cccc(N[C@]23NCC[C@H]2CCCN3C(F)(F)F)c1: 0
COc1cccc(CN[C@H]2CC[C@H](C(F)(F)F)N[C@]2(N)C#N)c1: 120
CC(C)(C)CNc1cccc(CNc2ncon2)c1C(F)(F)F: 163

**C9H19BrN4 (±1 kJ/mol)**

NN[C@]12CCC[C@@H]1CNCC[C@@H](Br)N2: 0
NN[C@]12CCC[C@H]1CNCC[C@@H](Br)N2: 1
NN[C@]12CCC[C@H]1CNCC[C@H](Br)N2: 7
NN[C@]12CCC[C@@H]1CNCC[C@H](Br)N2: 13

**C10H12N4O2 (±3 kJ/mol)**

CCOCCOc1ncc2nccnc2n1: 0
COC(=O)c1cc2nn[nH]c2cc1N(C)C: 37
OCCc1cccc(NCc2nnno2)c1: 140
N#C[C@](N)(CN)Cc1ccc([N+](=O)[O-])cc1: 186
C=C[C@]1([N+](=O)[O-])CCCc2ncnnc2C1: 315
CC#C[C@](O)(/C=N/O)c1nnc(C)nc1C: 328